Computed enthalpies of isomers (gas phase, 298.15 K):

C8H17NS (±1.9 kJ/mol):

{"isomer": "CS[C@@H]1[C@@H](C)C[C@H]1N(C)C", "delta_h_relative_to_the_lowest_isomer_listed_kj_per_mol": 89.7}
{"isomer": "CC[C@H]1C[C@@H](SC)[C@@H]1NC", "delta_h_relative_to_the_lowest_isomer_listed_kj_per_mol": 75.3}
{"isomer": "CS[C@H]1CCCCCCN1", "delta_h_relative_to_the_lowest_isomer_listed_kj_per_mol": 23.1}
{"isomer": "NC[C@H]1CCCCCCS1", "delta_h_relative_to_the_lowest_isomer_listed_kj_per_mol": 0.0}

C16H22N2O3 (±1.3 kJ/mol):

{"isomer": "C=C[C@H]1C[C@]2(C(=O)Oc3cc[nH]n3)CC[C@H]2C[C@@H]1OCC", "delta_h_relative_to_the_lowest_isomer_listed_kj_per_mol": 46.6}
{"isomer": "C=C[C@H]1C[C@@]2(C(=O)Oc3cc[nH]n3)CC[C@H]2C[C@@H]1OCC", "delta_h_relative_to_the_lowest_isomer_listed_kj_per_mol": 8.5}
{"isomer": "C=C[C@H]1C[C@]2(C(=O)Oc3cc[nH]n3)CC[C@@H]2C[C@H]1OCC", "delta_h_relative_to_the_lowest_isomer_listed_kj_per_mol": 8.5}
{"isomer": "C=C[C@H]1C[C@@]2(C(=O)Oc3cc[nH]n3)CC[C@H]2C[C@H]1OCC", "delta_h_relative_to_the_lowest_isomer_listed_kj_per_mol": 0.0}

C11H19ClO (±1 kJ/mol):

{"isomer": "CCO[C@H]1CC[C@H]2C[C@H](Cl)C[C@H]2C1", "delta_h_relative_to_the_lowest_isomer_listed_kj_per_mol": 3.0}
{"isomer": "CCO[C@H]1CC[C@@H]2C[C@H](Cl)C[C@H]2C1", "delta_h_relative_to_the_lowest_isomer_listed_kj_per_mol": 0.6}
{"isomer": "CCO[C@H]1CC[C@H]2C[C@@H](Cl)C[C@@H]2C1", "delta_h_relative_to_the_lowest_isomer_listed_kj_per_mol": 0.5}
{"isomer": "CCO[C@H]1CC[C@H]2C[C@H](Cl)C[C@@H]2C1", "delta_h_relative_to_the_lowest_isomer_listed_kj_per_mol": 0.0}

C15H29FO2SSi (±4 kJ/mol):

{"isomer": "C[Si](C)(C)[C@H]1CCC[C@@H]1SC[C@H]1COC[C@H](O)C[C@H]1F", "delta_h_relative_to_the_lowest_isomer_listed_kj_per_mol": 76.5}
{"isomer": "COC(=O)[C@H]1CS[C@@H](F)C[C@]1(C)[Si](C)(C)CC(C)(C)C", "delta_h_relative_to_the_lowest_isomer_listed_kj_per_mol": 0.0}

C12H18N2 (±1 kJ/mol):

{"isomer": "N[C@H]1CCC[C@H](Cc2ccccc2)N1", "delta_h_relative_to_the_lowest_isomer_listed_kj_per_mol": 7.5}
{"isomer": "N[C@H]1CCC[C@@H](Cc2ccccc2)N1", "delta_h_relative_to_the_lowest_isomer_listed_kj_per_mol": 0.0}

C16H12N2 (±1.2 kJ/mol):

{"isomer": "C(=C/c1cccc2ccccc12)/c1ccnnc1", "delta_h_relative_to_the_lowest_isomer_listed_kj_per_mol": 6.6}
{"isomer": "C(=C\\c1cccc2ccccc12)/c1ccnnc1", "delta_h_relative_to_the_lowest_isomer_listed_kj_per_mol": 0.0}

C12H15NO2 (±1 kJ/mol):

{"isomer": "C=C[C@H](O)N/C=C\\c1ccc(OC)cc1", "delta_h_relative_to_the_lowest_isomer_listed_kj_per_mol": 0.3}
{"isomer": "C=C[C@H](O)N/C=C/c1ccc(OC)cc1", "delta_h_relative_to_the_lowest_isomer_listed_kj_per_mol": 0.0}

C7H10F3NO (±0.9 kJ/mol):

{"isomer": "NCCC(=O)/C=C\\CC(F)(F)F", "delta_h_relative_to_the_lowest_isomer_listed_kj_per_mol": 2.6}
{"isomer": "NCCC(=O)/C=C/CC(F)(F)F", "delta_h_relative_to_the_lowest_isomer_listed_kj_per_mol": 0.0}